Computed bond lengths and angles (isolated molecules, atoms numbered as in the SMILES, hydrogens last)

N[C@@H]1CCc2onc(NO)c21

| bond | length (Å) |
| --- | --- |
| N1-C2 | 1.461 |
| C2-C3 | 1.567 |
| C3-C4 | 1.559 |
| C4-C5 | 1.490 |
| C5:O6 | 1.333 |
| O6:N7 | 1.426 |
| N7:C8 | 1.314 |
| C8-N9 | 1.390 |
| N9-O10 | 1.427 |
| C8:C11 | 1.415 |
| C11-C2 | 1.488 |
| C11:C5 | 1.341 |
| N1-H12 | 1.012 |
| N1-H13 | 1.013 |
| C2-H14 | 1.092 |
| C3-H15 | 1.091 |
| C3-H16 | 1.089 |
| C4-H17 | 1.091 |
| C4-H18 | 1.088 |
| N9-H19 | 1.010 |
| O10-H20 | 0.970 |

| angle | value (degrees) |
| --- | --- |
| N1-C2-C3 | 117.3 |
| N1-C2-C11 | 111.9 |
| C3-C2-C11 | 100.3 |
| C2-C3-C4 | 108.2 |
| C3-C4-C5 | 99.6 |
| C4-C5-O6 | 133.1 |
| C4-C5-C11 | 114.5 |
| O6-C5-C11 | 112.4 |
| C5-O6-N7 | 106.9 |
| O6-N7-C8 | 105.5 |
| N7-C8-N9 | 123.0 |
| N7-C8-C11 | 111.8 |
| N9-C8-C11 | 124.8 |
| C8-N9-O10 | 109.8 |

NCN1CCO[C@@H](F)C1

| bond | length (Å) |
| --- | --- |
| N1-C2 | 1.440 |
| C2-N3 | 1.461 |
| N3-C4 | 1.454 |
| C4-C5 | 1.511 |
| C5-O6 | 1.429 |
| O6-C7 | 1.378 |
| C7-F8 | 1.386 |
| C7-C9 | 1.515 |
| C9-N3 | 1.451 |
| N1-H10 | 1.011 |
| N1-H11 | 1.009 |
| C2-H12 | 1.090 |
| C2-H13 | 1.100 |
| C4-H14 | 1.090 |
| C4-H15 | 1.104 |
| C5-H16 | 1.087 |
| C5-H17 | 1.091 |
| C7-H18 | 1.088 |
| C9-H19 | 1.103 |
| C9-H20 | 1.089 |

| angle | value (degrees) |
| --- | --- |
| N1-C2-N3 | 115.1 |
| C2-N3-C4 | 112.4 |
| C2-N3-C9 | 110.3 |
| C4-N3-C9 | 109.0 |
| N3-C4-C5 | 109.0 |
| C4-C5-O6 | 110.9 |
| C5-O6-C7 | 112.8 |
| O6-C7-F8 | 109.7 |
| O6-C7-C9 | 113.2 |
| F8-C7-C9 | 108.9 |
| C7-C9-N3 | 111.2 |

CC(=O)/C=C/C=C/C=C/P(C)C

| bond | length (Å) |
| --- | --- |
| C1-C2 | 1.509 |
| C2=O3 | 1.218 |
| C2-C4 | 1.475 |
| C4=C5 | 1.346 |
| C5-C6 | 1.443 |
| C6=C7 | 1.349 |
| C7-C8 | 1.446 |
| C8=C9 | 1.345 |
| C9-P10 | 1.813 |
| P10-C11 | 1.839 |
| P10-C12 | 1.840 |
| C1-H13 | 1.090 |
| C1-H14 | 1.090 |
| C1-H15 | 1.085 |
| C4-H16 | 1.083 |
| C5-H17 | 1.085 |
| C6-H18 | 1.085 |
| C7-H19 | 1.086 |
| C8-H20 | 1.086 |
| C9-H21 | 1.090 |
| C11-H22 | 1.091 |
| C11-H23 | 1.089 |
| C11-H24 | 1.090 |
| C12-H25 | 1.091 |
| C12-H26 | 1.089 |
| C12-H27 | 1.090 |

| angle | value (degrees) |
| --- | --- |
| C1-C2-O3 | 121.0 |
| C1-C2-C4 | 119.2 |
| O3-C2-C4 | 119.7 |
| C2-C4-C5 | 124.4 |
| C4-C5-C6 | 123.7 |
| C5-C6-C7 | 123.1 |
| C6-C7-C8 | 123.5 |
| C7-C8-C9 | 123.9 |
| C8-C9-P10 | 122.2 |
| C9-P10-C11 | 99.0 |
| C9-P10-C12 | 98.8 |
| C11-P10-C12 | 98.4 |